# Calculated conformers (isolated molecules, atoms numbered as in the SMILES, hydrogens last, from a machine-learned potential, ±0.004 eV)

## CC(C)(C)C[C@H](Br)C(N)=O

| conformer | shape | ΔE (eV) |
| --- | --- | --- |
| 1 | C1-C2-C5-C6 47°; C2-C5-C6-Br7 -175°; C5-C6-C8-N9 69°; C6-C8-N9-H23 175° | 0.000 |
| 2 | C1-C2-C5-C6 -173°; C2-C5-C6-Br7 -157°; C5-C6-C8-N9 -157°; C6-C8-N9-H23 -168° | 0.018 |
| 3 | C1-C2-C5-C6 176°; C2-C5-C6-Br7 -91°; C5-C6-C8-N9 106°; C6-C8-N9-H23 179° | 0.026 |
| 4 | C1-C2-C5-C6 65°; C2-C5-C6-Br7 75°; C5-C6-C8-N9 119°; C6-C8-N9-H23 176° | 0.101 |

## CC(C)(C)C[C@H](Br)CCO

| conformer | shape | ΔE (eV) |
| --- | --- | --- |
| 1 | C1-C2-C5-C6 178°; C2-C5-C6-Br7 -91°; C5-C6-C8-C9 -174°; C6-C8-C9-O10 60°; C8-C9-O10-H27 -170° | 0.000 |
| 2 | C1-C2-C5-C6 -54°; C2-C5-C6-Br7 -137°; C5-C6-C8-C9 -178°; C6-C8-C9-O10 52°; C8-C9-O10-H27 -88° | 0.023 |
| 3 | C1-C2-C5-C6 56°; C2-C5-C6-Br7 -95°; C5-C6-C8-C9 -72°; C6-C8-C9-O10 -61°; C8-C9-O10-H27 -179° | 0.036 |
| 4 | C1-C2-C5-C6 178°; C2-C5-C6-Br7 -90°; C5-C6-C8-C9 180°; C6-C8-C9-O10 -91°; C8-C9-O10-H27 61° | 0.047 |
| 5 | C1-C2-C5-C6 -174°; C2-C5-C6-Br7 -138°; C5-C6-C8-C9 -173°; C6-C8-C9-O10 -88°; C8-C9-O10-H27 58° | 0.065 |